## Conformers (computed, isolated molecules, atoms numbered as in the SMILES, hydrogens last, from a machine-learned potential, ±0.1 kcal/mol)

### C=CCC[C@@](N)(O)S

| conformer | shape | energy above the lowest (kcal/mol) |
| --- | --- | --- |
| 1 | C1-C2-C3-C4 118°; C2-C3-C4-C5 176°; C3-C4-C5-N6 179°; C4-C5-N6-H16 179°; C4-C5-O7-H18 175° | 0.00 |
| 2 | C1-C2-C3-C4 1°; C2-C3-C4-C5 180°; C3-C4-C5-N6 56°; C4-C5-N6-H16 58°; C4-C5-O7-H18 172° | 0.22 |
| 3 | C1-C2-C3-C4 119°; C2-C3-C4-C5 175°; C3-C4-C5-N6 180°; C4-C5-N6-H16 53°; C4-C5-O7-H18 -172° | 0.43 |
| 4 | C1-C2-C3-C4 117°; C2-C3-C4-C5 177°; C3-C4-C5-N6 -63°; C4-C5-N6-H16 -59°; C4-C5-O7-H18 180° | 0.76 |
| 5 | C1-C2-C3-C4 127°; C2-C3-C4-C5 -66°; C3-C4-C5-N6 64°; C4-C5-N6-H16 54°; C4-C5-O7-H18 -171° | 0.88 |

### O=C1N[C@@H](Br)[C@@H]1C(F)F

| conformer | shape | energy above the lowest (kcal/mol) |
| --- | --- | --- |
| 1 | C4-C6-C7-F8 74° | 0.00 |
| 2 | C4-C6-C7-F8 68° | 1.64 |
| 3 | C4-C6-C7-F8 -51° | 1.73 |

### O=C1N[C@@H](Br)[C@H]1C(F)F

| conformer | shape | energy above the lowest (kcal/mol) |
| --- | --- | --- |
| 1 | C4-C6-C7-F8 170° | 0.00 |
| 2 | C4-C6-C7-F8 68° | 1.11 |